## Reaction thermochemistry (calculated, isolated molecules, 298.15 K, ±3 kJ/mol)

| reaction | type | ΔH (kJ/mol) | Gibbs energy of reaction (kJ/mol) |
| --- | --- | --- | --- |
| CCCCCCC(N)=O + methane (C) → CCC(N)=O + pentane (CCCCC) | exchange of groups with methane | 10.8 | -1.7 |
| CCCCCCC(N)=O + chlorine (ClCl) → NC(=O)CCCCCCCl + hydrogen chloride (Cl) | chlorination of a saturated carbon | -126.7 | -123.0 |
| CC(C)(C)C1(F)NC1F + chlorine (ClCl) → CC(C)(C)C1(F)NC1(F)Cl + hydrogen chloride (Cl) | chlorination of a saturated carbon | -112.8 | -110.0 |
| CC(C)(C)C1(F)NC1F + chlorine (ClCl) → CC(C)(CCl)C1(F)NC1F + hydrogen chloride (Cl) | chlorination of a saturated carbon | -113.8 | -111.5 |
| COC(=O)CC(C)CO → C=C(C)CC(=O)OC + water (O) | loss of water | 36.4 | -13.7 |
| COC(=O)CC(C)CO + chlorine (ClCl) → CC(CO)CC(=O)OCCl + hydrogen chloride (Cl) | chlorination of a saturated carbon | -112.7 | -110.0 |
| C=COCCCO + hydrogen chloride (Cl) → CC(Cl)OCCCO | addition of hydrogen chloride to the C=C bond | -73.8 | -29.6 |
| C=COCCCO + hydrogen ([H][H]) → CCOCCCO | hydrogenation of the C=C bond | -115.5 | -81.4 |